# Computed conformers (gas phase, atoms numbered as in the SMILES, hydrogens last, machine-learned potential, ±0.4 kJ/mol)

## C#Cc1cccc(OCS)c1

conformer: shape | energy above the lowest (kJ/mol)
1: C6-C7-O8-C9 -180°; C7-O8-C9-S10 74°; O8-C9-S10-H18 73° | 0.0
2: C6-C7-O8-C9 -171°; C7-O8-C9-S10 76°; O8-C9-S10-H18 -78° | 0.5
3: C6-C7-O8-C9 0°; C7-O8-C9-S10 75°; O8-C9-S10-H18 73° | 0.7
4: C6-C7-O8-C9 10°; C7-O8-C9-S10 77°; O8-C9-S10-H18 -75° | 2.1
5: C6-C7-O8-C9 177°; C7-O8-C9-S10 180°; O8-C9-S10-H18 73° | 4.7

## CN(C)[C@@H]1CC[C@@H](O)[C@@H]2CCCN[C@H]21

1: C1-N2-C4-C5 82°; C6-C7-O8-H27 55°; N2 on C4 equatorial; O8 on C7 equatorial; C10 on C9 equatorial; N13 on C14 equatorial; C7 on C9 equatorial; C4 on C14 equatorial | 0.0
2: C1-N2-C4-C5 -61°; C6-C7-O8-H27 57°; N2 on C4 equatorial; O8 on C7 equatorial; C10 on C9 equatorial; N13 on C14 equatorial; C7 on C9 equatorial; C4 on C14 equatorial | 3.2
3: C1-N2-C4-C5 148°; C6-C7-O8-H27 -54°; N2 on C4 equatorial; O8 on C7 equatorial; C10 on C9 equatorial; N13 on C14 equatorial; C7 on C9 equatorial; C4 on C14 equatorial | 13.9
4: C1-N2-C4-C5 -78°; C6-C7-O8-H27 180° | 16.9
5: C1-N2-C4-C5 -170°; C6-C7-O8-H27 -59° | 20.8

## CN(C)[C@@H]1CC[C@@H](O)[C@H]2CCCN[C@@H]21

1: C1-N2-C4-C5 -50°; C6-C7-O8-H27 -57°; N2 on C4 axial; O8 on C7 axial; C10 on C9 equatorial; N13 on C14 equatorial; C7 on C9 equatorial; C4 on C14 equatorial | 0.0
2: C1-N2-C4-C5 -50°; C6-C7-O8-H27 58°; N2 on C4 axial; O8 on C7 axial; C10 on C9 equatorial; N13 on C14 equatorial; C7 on C9 equatorial; C4 on C14 equatorial | 4.1
3: C1-N2-C4-C5 -143°; C6-C7-O8-H27 -176°; N2 on C4 axial; O8 on C7 axial; C10 on C9 equatorial; N13 on C14 equatorial; C7 on C9 equatorial; C4 on C14 equatorial | 13.9
4: C1-N2-C4-C5 -26°; C6-C7-O8-H27 -170° | 24.3
5: C1-N2-C4-C5 -27°; C6-C7-O8-H27 -49° | 27.1

## CN(C)[C@@H]1CC[C@@H](O)[C@H]2CCCN[C@H]21

1: C1-N2-C4-C5 -45°; C6-C7-O8-H27 82°; N2 on C4 axial; O8 on C7 axial; C10 on C9 equatorial; N13 on C14 axial; C7 on C9 axial; C4 on C14 equatorial; hydrogen bond O8-H···N13 2.00 Å | 0.0
2: C1-N2-C4-C5 52°; C6-C7-O8-H27 -178°; N2 on C4 equatorial; O8 on C7 equatorial; C10 on C9 axial; N13 on C14 equatorial; C7 on C9 equatorial; C4 on C14 axial | 6.3
3: C1-N2-C4-C5 53°; C6-C7-O8-H27 59°; N2 on C4 equatorial; O8 on C7 equatorial; C10 on C9 axial; N13 on C14 equatorial; C7 on C9 equatorial; C4 on C14 axial | 7.4
4: C1-N2-C4-C5 -158°; C6-C7-O8-H27 87°; N2 on C4 axial; O8 on C7 axial; C10 on C9 equatorial; N13 on C14 axial; C7 on C9 axial; C4 on C14 equatorial; hydrogen bond O8-H···N13 1.97 Å | 14.8
5: C1-N2-C4-C5 -149°; C6-C7-O8-H27 -56°; N2 on C4 equatorial; O8 on C7 equatorial; C10 on C9 axial; N13 on C14 equatorial; C7 on C9 equatorial; C4 on C14 axial | 16.2

## OB(O)[C@@H]1N[C@H]1c1cccs1

1: H12-O1-B2-O3 -1°; O1-B2-O3-H13 180°; O1-B2-C4-N5 21°; N5-C6-C7-C8 -172° | 0.0
2: H12-O1-B2-O3 -1°; O1-B2-O3-H13 0°; O1-B2-C4-N5 22°; N5-C6-C7-C8 -172° | 12.3

## NC(=O)O[C@@H](c1nccnn1)c1ccccc1S

1: H19-N1-C2-O3 -13°; N1-C2-O4-C5 178°; C2-O4-C5-C6 64°; O4-C5-C6-N7 27°; O4-C5-C12-C13 -36° | 0.0
2: H19-N1-C2-O3 -15°; N1-C2-O4-C5 -180°; C2-O4-C5-C6 64°; O4-C5-C6-N7 -155°; O4-C5-C12-C13 -37° | 1.4
3: H19-N1-C2-O3 -15°; N1-C2-O4-C5 -179°; C2-O4-C5-C6 68°; O4-C5-C6-N7 -162°; O4-C5-C12-C13 127° | 6.0
4: H19-N1-C2-O3 169°; N1-C2-O4-C5 178°; C2-O4-C5-C6 158°; O4-C5-C6-N7 -147°; O4-C5-C12-C13 -59° | 8.9
5: H19-N1-C2-O3 15°; N1-C2-O4-C5 172°; C2-O4-C5-C6 160°; O4-C5-C6-N7 37°; O4-C5-C12-C13 138° | 13.5